Conformers, computed (isolated molecules, atoms numbered as in the SMILES, hydrogens last, ±0.4 kJ/mol):

CCN[C@@H](C(=O)O)C(C)(C)C

conformer: shape, ΔE (kJ/mol)
1: C1-C2-N3-C4 -178°; C2-N3-C4-C5 67°; N3-C4-C5-O6 41°; C4-C5-O7-H19 -179°; N3-C4-C8-C9 67°, 0.0
2: C1-C2-N3-C4 -179°; C2-N3-C4-C5 83°; N3-C4-C5-O6 -157°; C4-C5-O7-H19 -5°; N3-C4-C8-C9 61°; hydrogen bond O7-H···N3 1.90 Å, 0.4
3: C1-C2-N3-C4 -69°; C2-N3-C4-C5 98°; N3-C4-C5-O6 -159°; C4-C5-O7-H19 -8°; N3-C4-C8-C9 61°; hydrogen bond O7-H···N3 1.89 Å, 3.6
4: C1-C2-N3-C4 -178°; C2-N3-C4-C5 62°; N3-C4-C5-O6 -136°; C4-C5-O7-H19 -180°; N3-C4-C8-C9 -174°, 4.7

CC(C)(C)c1cc(C(C)(C)C)on1

1: C1-C2-C5-C6 180°; C6-C7-C8-C9 0°, 0.0
2: C1-C2-C5-C6 121°; C6-C7-C8-C9 0°, 3.2

C=C(C)/C(O)=C/C(=O)Cc1cccs1

1: C1-C2-C4-O5 1°; C2-C4-O5-H20 -180°; C4-C6-C7-O8 0°; C6-C7-C9-C10 48°; C7-C9-C10-C11 -109°; hydrogen bond O5-H···O8 1.65 Å, 0.0
2: C1-C2-C4-O5 -1°; C2-C4-O5-H20 180°; C4-C6-C7-O8 0°; C6-C7-C9-C10 42°; C7-C9-C10-C11 72°; hydrogen bond O5-H···O8 1.65 Å, 0.6
3: C1-C2-C4-O5 -1°; C2-C4-O5-H20 180°; C4-C6-C7-O8 0°; C6-C7-C9-C10 55°; C7-C9-C10-C11 67°; hydrogen bond O5-H···O8 1.66 Å, 0.7
4: C1-C2-C4-O5 -2°; C2-C4-O5-H20 179°; C4-C6-C7-O8 0°; C6-C7-C9-C10 56°; C7-C9-C10-C11 70°; hydrogen bond O5-H···O8 1.66 Å, 0.7
5: C1-C2-C4-O5 1°; C2-C4-O5-H20 -180°; C4-C6-C7-O8 1°; C6-C7-C9-C10 68°; C7-C9-C10-C11 71°; hydrogen bond O5-H···O8 1.66 Å, 1.0

CC(=O)[C@@H]1CCCC[C@H]1[C@H](C)c1nccc2ncccc12

1: C1-C2-C4-C5 -92°; C8-C9-C10-C11 60°; C9-C10-C12-N13 103°; C2 on C4 equatorial; C10 on C9 equatorial, 0.0
2: C1-C2-C4-C5 51°; C8-C9-C10-C11 -37°; C9-C10-C12-N13 49°; C2 on C4 equatorial; C10 on C9 equatorial, 9.9
3: C1-C2-C4-C5 48°; C8-C9-C10-C11 58°; C9-C10-C12-N13 96°; C2 on C4 equatorial; C10 on C9 equatorial, 12.8

CN[C@@](C)(c1ncccn1)[C@@](CO)(C(C)=O)[C@H]1CCC[C@@H]1N

1: C1-N2-C3-C4 -48°; N2-C3-C5-N6 -153°; N2-C3-C11-C12 164°; C3-C11-C12-O13 161°; C11-C12-O13-H35 -73°; hydrogen bond O13-H···O16 2.00 Å; hydrogen bond N22-H···O13 2.29 Å, 0.0
2: C1-N2-C3-C4 -54°; N2-C3-C5-N6 37°; N2-C3-C11-C12 68°; C3-C11-C12-O13 -57°; C11-C12-O13-H35 31°; hydrogen bond O13-H···N2 1.87 Å, 3.9
3: C1-N2-C3-C4 -57°; N2-C3-C5-N6 -130°; N2-C3-C11-C12 -69°; C3-C11-C12-O13 53°; C11-C12-O13-H35 -60°; hydrogen bond O13-H···N10 2.09 Å, 7.4
4: C1-N2-C3-C4 -55°; N2-C3-C5-N6 24°; N2-C3-C11-C12 170°; C3-C11-C12-O13 -80°; C11-C12-O13-H35 176°; hydrogen bond N2-H···O16 2.21 Å, 10.5
5: C1-N2-C3-C4 -57°; N2-C3-C5-N6 38°; N2-C3-C11-C12 -38°; C3-C11-C12-O13 -179°; C11-C12-O13-H35 82°; hydrogen bond N2-H···O16 2.06 Å; hydrogen bond O13-H···N22 1.88 Å, 13.4

CN[C@@](C)(c1ncccn1)[C@@](CO)(C(C)=O)[C@H]1CCC[C@H]1N

1: C1-N2-C3-C4 -52°; N2-C3-C5-N6 -152°; N2-C3-C11-C12 167°; C3-C11-C12-O13 161°; C11-C12-O13-H35 -69°; hydrogen bond O13-H···O16 2.00 Å; hydrogen bond N22-H···O13 2.04 Å, 0.0
2: C1-N2-C3-C4 -55°; N2-C3-C5-N6 -152°; N2-C3-C11-C12 169°; C3-C11-C12-O13 -85°; C11-C12-O13-H35 -72°; hydrogen bond O13-H···N22 1.91 Å, 1.4
3: C1-N2-C3-C4 -52°; N2-C3-C5-N6 -145°; N2-C3-C11-C12 47°; C3-C11-C12-O13 164°; C11-C12-O13-H35 -71°; hydrogen bond O13-H···O16 2.01 Å; hydrogen bond N22-H···O13 2.08 Å, 4.8
4: C1-N2-C3-C4 -53°; N2-C3-C5-N6 -134°; N2-C3-C11-C12 50°; C3-C11-C12-O13 71°; C11-C12-O13-H35 64°; hydrogen bond O13-H···O16 2.00 Å, 11.3
5: C1-N2-C3-C4 -54°; N2-C3-C5-N6 26°; N2-C3-C11-C12 173°; C3-C11-C12-O13 -79°; C11-C12-O13-H35 175°; hydrogen bond N2-H···O16 2.26 Å, 19.2